## Conformers, computed (isolated molecules, atoms numbered as in the SMILES, hydrogens last, ±0.1 kcal/mol)

### CC(=O)Oc1cc(-c2ccc(C)cc2)n[nH]1

conformer: shape | relative energy (kcal/mol)
1: C1-C2-O4-C5 -180°; C2-O4-C5-C6 180°; C6-C7-C8-C9 -2°; hydrogen bond N16-H···O3 2.08 Å | 0.00
2: C1-C2-O4-C5 -180°; C2-O4-C5-C6 0°; C6-C7-C8-C9 -1° | 1.40
3: C1-C2-O4-C5 -1°; C2-O4-C5-C6 84°; C6-C7-C8-C9 6° | 5.41

### CC(=O)Oc1cc(-c2ccco2)[nH]n1

1: C1-C2-O4-C5 -180°; C2-O4-C5-C6 1°; C6-C7-C8-C9 0° | 0.00
2: C1-C2-O4-C5 180°; C2-O4-C5-C6 1°; C6-C7-C8-C9 -180° | 1.52
3: C1-C2-O4-C5 6°; C2-O4-C5-C6 -116°; C6-C7-C8-C9 -3° | 3.33
4: C1-C2-O4-C5 -5°; C2-O4-C5-C6 113°; C6-C7-C8-C9 172° | 4.63

### CC(=O)Oc1cc(-c2cccs2)[nH]n1

1: C1-C2-O4-C5 -178°; C2-O4-C5-C6 29°; C6-C7-C8-C9 -27° | 0.00
2: C1-C2-O4-C5 -180°; C2-O4-C5-C6 -13°; C6-C7-C8-C9 150° | 0.06
3: C1-C2-O4-C5 180°; C2-O4-C5-C6 -1°; C6-C7-C8-C9 -1° | 0.21
4: C1-C2-O4-C5 -5°; C2-O4-C5-C6 114°; C6-C7-C8-C9 29° | 3.25
5: C1-C2-O4-C5 -6°; C2-O4-C5-C6 116°; C6-C7-C8-C9 -2° | 3.58

### CC(=O)Oc1cc(-c2cccs2)n[nH]1

1: C1-C2-O4-C5 -180°; C2-O4-C5-C6 -180°; C6-C7-C8-C9 1°; hydrogen bond N14-H···O3 2.08 Å | 0.00
2: C1-C2-O4-C5 180°; C2-O4-C5-C6 -179°; C6-C7-C8-C9 179°; hydrogen bond N14-H···O3 2.08 Å | 0.40
3: C1-C2-O4-C5 180°; C2-O4-C5-C6 -1°; C6-C7-C8-C9 0° | 1.34
4: C1-C2-O4-C5 180°; C2-O4-C5-C6 0°; C6-C7-C8-C9 179° | 1.92
5: C1-C2-O4-C5 -1°; C2-O4-C5-C6 -81°; C6-C7-C8-C9 179° | 5.95

### CC(=O)Oc1cc(F)n[nH]1

1: C1-C2-O4-C5 -180°; C2-O4-C5-C6 -180°; hydrogen bond N10-H···O3 2.08 Å | 0.00
2: C1-C2-O4-C5 -180°; C2-O4-C5-C6 1° | 1.33
3: C1-C2-O4-C5 -1°; C2-O4-C5-C6 -83° | 5.76

15
CC(=O)Oc1cc(F)n[nH]1 conformer 1, 0.00 kcal/mol
C -0.5274 -0.2513 -2.8407
C 0.2407 0.0085 -1.5855
O 1.3940 0.3336 -1.5122
O -0.5634 -0.1750 -0.5023
C -0.0916 0.0032 0.7657
C -0.8264 -0.1663 1.9152
C 0.1177 0.1369 2.9070
F -0.1025 0.1187 4.2095
N 1.3044 0.4591 2.4532
N 1.1572 0.3712 1.1086
H 0.1272 -0.1137 -3.6928
H -0.9229 -1.2644 -2.8250
H -1.3707 0.4334 -2.8983
H -1.8540 -0.4570 2.0135
H 1.9178 0.5631 0.4840

15
CC(=O)Oc1cc(F)n[nH]1 conformer 2, 1.33 kcal/mol
C 1.2910 -2.5019 0.6760
C 0.6492 -1.1633 0.8543
O 0.4623 -0.5860 1.8825
O 0.2882 -0.6627 -0.3727
C -0.3159 0.5535 -0.4528
C -0.6974 1.5302 0.4385
C -1.2581 2.4935 -0.4216
F -1.7788 3.6452 -0.0376
N -1.2409 2.1815 -1.6930
N -0.6477 0.9618 -1.6919
H 1.5634 -2.8975 1.6472
H 0.6004 -3.1757 0.1739
H 2.1742 -2.4026 0.0487
H -0.5942 1.5490 1.5030
H -0.4957 0.4750 -2.5544

15
CC(=O)Oc1cc(F)n[nH]1 conformer 3, 5.76 kcal/mol
C 0.7864 -0.9069 1.5858
C 1.7616 -0.8956 0.4462
O 2.8521 -1.3706 0.4569
O 1.3475 -0.2719 -0.7266
C 0.1065 0.2692 -0.7962
C -1.1207 -0.2860 -1.0680
C -1.9640 0.8386 -1.0438
F -3.2677 0.8254 -1.2469
N -1.3565 1.9735 -0.7946
N -0.0655 1.5957 -0.6310
H 1.3005 -1.2925 2.4582
H -0.0607 -1.5458 1.3445
H 0.3975 0.0898 1.7837
H -1.3649 -1.3134 -1.2590
H 0.6479 2.2905 -0.5094

### CC(=O)Oc1cc(OC(F)(F)F)n[nH]1

1: C1-C2-O4-C5 -180°; C2-O4-C5-C6 179°; C6-C7-O8-C9 0°; C7-O8-C9-F10 -61°; hydrogen bond N14-H···O3 2.07 Å | 0.00
2: C1-C2-O4-C5 179°; C2-O4-C5-C6 -179°; C6-C7-O8-C9 180°; C7-O8-C9-F10 -180°; hydrogen bond N14-H···O3 2.07 Å | 0.04
3: C1-C2-O4-C5 -180°; C2-O4-C5-C6 0°; C6-C7-O8-C9 179°; C7-O8-C9-F10 -61° | 1.45
4: C1-C2-O4-C5 180°; C2-O4-C5-C6 1°; C6-C7-O8-C9 1°; C7-O8-C9-F10 -61° | 1.53

19
CC(=O)Oc1cc(OC(F)(F)F)n[nH]1 conformer 1, 0.00 kcal/mol
C 1.2371 2.2865 2.9005
C 0.4109 1.1491 2.3951
O -0.3206 0.4554 3.0469
O 0.6008 0.9953 1.0547
C -0.0538 0.0215 0.3596
C 0.0666 -0.1983 -0.9928
C -0.7977 -1.2893 -1.1900
O -1.1080 -1.9745 -2.3370
C -0.5270 -1.5787 -3.4852
F -0.8294 -0.3194 -3.8034
F -0.9643 -2.3699 -4.4427
F 0.8033 -1.6621 -3.4401
N -1.3918 -1.7073 -0.0944
N -0.9163 -0.8786 0.8626
H 0.9536 3.2005 2.3834
H 2.2870 2.0971 2.6884
H 1.0807 2.3929 3.9671
H 0.6730 0.3431 -1.6921
H -1.2041 -0.9632 1.8196

19
CC(=O)Oc1cc(OC(F)(F)F)n[nH]1 conformer 2, 0.04 kcal/mol
C 0.6769 0.2942 -3.9939
C 0.8492 -0.1726 -2.5852
O 1.6428 -0.9845 -2.1958
O -0.0408 0.4636 -1.7730
C -0.0893 0.1973 -0.4364
C -0.9638 0.7708 0.4543
C -0.5942 0.1618 1.6631
O -1.2222 0.4493 2.8432
C -0.8203 -0.1824 3.9756
F -1.5889 0.2742 4.9505
F 0.4426 0.0772 4.2819
F -0.9703 -1.4971 3.9053
N 0.3954 -0.6962 1.5545
N 0.7004 -0.6615 0.2353
H 1.3969 -0.2101 -4.6271
H -0.3359 0.0784 -4.3267
H 0.8197 1.3715 -4.0415
H -1.7298 1.4971 0.2641
H 1.4314 -1.2309 -0.1484

19
CC(=O)Oc1cc(OC(F)(F)F)n[nH]1 conformer 3, 1.45 kcal/mol
C 0.4835 3.5325 1.9192
C 0.6145 2.4615 0.8843
O 1.2545 2.5062 -0.1220
O -0.1326 1.3702 1.2594
C -0.1618 0.2696 0.4623
C 0.4079 -0.1015 -0.7330
C -0.1052 -1.4018 -0.9062
O 0.2136 -2.1601 -1.9982
C -0.3015 -3.4108 -2.1064
F 0.0703 -4.2023 -1.1101
F 0.1681 -3.9125 -3.2361
F -1.6258 -3.4124 -2.1664
N -0.9008 -1.8096 0.0549
N -0.9234 -0.7507 0.8998
H 1.0823 4.3860 1.6246
H 0.8151 3.1533 2.8831
H -0.5609 3.8209 2.0162
H 1.0668 0.4532 -1.3676
H -1.4646 -0.7918 1.7421

19
CC(=O)Oc1cc(OC(F)(F)F)n[nH]1 conformer 4, 1.53 kcal/mol
C 2.9621 2.1619 -1.0019
C 1.6321 1.5829 -0.6411
O 0.5872 2.1575 -0.5874
O 1.7750 0.2436 -0.3657
C 0.6879 -0.4900 -0.0075
C -0.6553 -0.2435 0.1672
C -1.1346 -1.5157 0.5466
O -2.4089 -1.9131 0.8608
C -3.3906 -0.9916 0.8036
F -3.1855 0.0246 1.6408
F -4.5137 -1.5920 1.1402
F -3.5345 -0.4748 -0.4160
N -0.2130 -2.4494 0.6042
N 0.9148 -1.7887 0.2553
H 2.8395 3.2124 -1.2366
H 3.3754 1.6293 -1.8556
H 3.6512 2.0408 -0.1687
H -1.1794 0.6804 0.0444
H 1.7903 -2.2747 0.2174